Bonds broken and formed, computed (isolated molecules, 298.15 K, bond dissociation enthalpies in kcal/mol, machine-learned potential, ±0.5 kcal/mol)

C#CCCN + methane, C → ethylacetylene, C#CCC + methylamine, CN; broken C-C in C#CCCN 72.2, C-H in methane, C 104.7; formed C-C in ethylacetylene, C#CCC 78.9, C-H in methylamine, CN 92.7; ΔH 176.9 - 171.6 = 5.3 kcal/mol

CC(C)(C)CCCCCc1ccccc1 + chlorine, ClCl → CC(C)(C)CCC(Cl)CCc1ccccc1 + hydrogen chloride, Cl; broken C-H in CC(C)(C)CCCCCc1ccccc1 99.0, Cl-Cl in chlorine, ClCl 57.8; formed C-Cl in CC(C)(C)CCC(Cl)CCc1ccccc1 87.1, H-Cl in hydrogen chloride, Cl 103.0; ΔH 156.8 - 190.1 = -33.3 kcal/mol